Computed bonds broken and formed (gas phase, 298.15 K, bond dissociation enthalpies in kcal/mol, from a machine-learned potential, ±0.5 kcal/mol)

O=[N+]([O-])CC1CO1 + BrBr (bromine) → BrC1CO1 (bromooxirane) + O=[N+]([O-])CBr; broken C-C in O=[N+]([O-])CC1CO1 94.7, Br-Br in BrBr (bromine) 46.0; formed C-Br in BrC1CO1 (bromooxirane) 74.2, C-Br in O=[N+]([O-])CBr 63.4; ΔH 140.7 - 137.6 = 3.1 kcal/mol

O=[N+]([O-])CCc1ccccc1 + O (water) → O=[N+]([O-])CCc1cccc(O)c1 + [H][H] (hydrogen); broken C-H in O=[N+]([O-])CCc1ccccc1 112.8, O-H in O (water) 118.6; formed C-O in O=[N+]([O-])CCc1cccc(O)c1 111.9, H-H in [H][H] (hydrogen) 104.1; ΔH 231.4 - 216.0 = 15.4 kcal/mol

O=[N+]([O-])CCl + C (methane) → C[N+](=O)[O-] (nitromethane) + CCl (chloromethane); broken N-C in O=[N+]([O-])CCl 52.2, C-H in C (methane) 104.7; formed N-C in C[N+](=O)[O-] (nitromethane) 60.5, C-H in CCl (chloromethane) 99.1; ΔH 156.9 - 159.6 = -2.7 kcal/mol

O=[N+]([O-])COc1ccccc1 + C (methane) → COc1ccccc1 (anisole) + C[N+](=O)[O-] (nitromethane); broken O-C in O=[N+]([O-])COc1ccccc1 65.6, C-H in C (methane) 104.7; formed O-C in COc1ccccc1 (anisole) 65.0, C-H in C[N+](=O)[O-] (nitromethane) 101.0; ΔH 170.3 - 166.0 = 4.3 kcal/mol

O=[N+]([O-])CS + C (methane) → CC[N+](=O)[O-] + S (hydrogen sulfide); broken C-S in O=[N+]([O-])CS 72.1, C-H in C (methane) 104.7; formed C-C in CC[N+](=O)[O-] 91.1, S-H in S (hydrogen sulfide) 90.9; ΔH 176.8 - 182.0 = -5.2 kcal/mol

O=[N+]([O-])Cc1ccc(C(F)(F)F)cc1 + OO (hydrogen peroxide) → O=[N+]([O-])CO + Oc1ccc(C(F)(F)F)cc1; broken C-C in O=[N+]([O-])Cc1ccc(C(F)(F)F)cc1 101.9, O-O in OO (hydrogen peroxide) 50.1; formed C-O in O=[N+]([O-])CO 96.5, C-O in Oc1ccc(C(F)(F)F)cc1 112.3; ΔH 152.0 - 208.8 = -56.8 kcal/mol